# Geometry and vibrations (computed, isolated molecules, Å, at the energy minimum)

## O=C(CCCl)/N=C\O, C4H6ClNO2

Frequencies (harmonic, cm-1): 51, 78, 119, 121, 244, 344, 366, 414, 586, 603, 758, 791, 825, 933, 956, 1023, 1059, 1087, 1155, 1169, 1257, 1304, 1305, 1376, 1402, 1439, 1461, 1502, 1652, 1690, 3064, 3104, 3110, 3172, 3181, 3249
Zero-point energy: 275 kJ/mol
Entropy at 298.15 K (vibrations below 60 cm^-1 counted as 60): 383.6 J/(mol K)
Rotational constants (GHz): 7.477, 0.622, 0.578

14
O=C(CCCl)/N=C\O C4H6ClNO2
O -1.2379 -0.1933 -0.4629
C -0.1914 0.2772 -0.0156
C 1.0107 -0.5876 0.2305
C 0.7640 -2.0326 -0.1362
Cl 2.2298 -2.9985 0.1852
N 0.0083 1.6145 0.3089
C -0.9861 2.4203 0.1335
O -2.1840 2.1383 -0.3207
H 1.2856 -0.4885 1.2815
H 1.8457 -0.1726 -0.3355
H -0.0400 -2.4639 0.4501
H 0.5291 -2.1455 -1.1891
H -0.8600 3.4677 0.3799
H -2.1738 1.1645 -0.5094

## O=C(CCCl)/N=C\c1ccco1, C8H8ClNO2

Frequencies (harmonic, cm-1): 29, 35, 73, 95, 120, 156, 227, 249, 295, 381, 464, 544, 602, 603, 617, 673, 704, 767, 771, 809, 850, 900, 904, 951, 961, 972, 984, 1051, 1065, 1117, 1138, 1178, 1202, 1234, 1243, 1285, 1334, 1390, 1405, 1449, 1452, 1479, 1514, 1614, 1704, 1762, 3047, 3097, 3108, 3135, 3172, 3265, 3279, 3291
Zero-point energy: 393 kJ/mol
Entropy at 298.15 K (vibrations below 60 cm^-1 counted as 60): 446.3 J/(mol K)
Rotational constants (GHz): 1.278, 0.552, 0.427

20
O=C(CCCl)/N=C\c1ccco1 C8H8ClNO2
O 0.1644 -2.1438 0.7523
C -0.3709 -1.6323 -0.2030
C -1.8528 -1.3198 -0.2599
C -2.5141 -1.3879 1.0957
Cl -2.0982 0.0399 2.0893
N 0.2785 -1.4208 -1.4204
C 1.0342 -0.4194 -1.6474
C 1.3653 0.6686 -0.7524
C 1.1612 0.9483 0.5699
C 1.7637 2.2163 0.8038
C 2.2933 2.6101 -0.3838
O 2.0663 1.6863 -1.3425
H -2.0040 -0.3470 -0.7286
H -2.3044 -2.0629 -0.9225
H -3.5952 -1.3914 1.0063
H -2.1782 -2.2588 1.6486
H 1.4905 -0.3487 -2.6310
H 0.6595 0.3226 1.2857
H 1.8037 2.7571 1.7320
H 2.8372 3.4837 -0.6922